**Proton affinities (computed, gas phase, 298.15 K, ±0.4 kcal/mol)**

CC(O)C1CC1:

ion formed: atom, proton affinity (kcal/mol)
- CC([OH2+])C1CC1: O, 194.1

CC(O)C1CCC1:

- CC([OH2+])C1CCC1: O, 193.6

CC(O)C=O:

- CC([OH2+])C=O: O, 186.3

CC(O)CC(C)(C)C:

- CC([OH2+])CC(C)(C)C: O, 196.6

CC(O)CC(F)F:

- CC([OH2+])CC(F)F: O, 191.1

CC(O)CC(N)=O:

- CC(O)CC(N)=[OH+]: O, 217.7